Geometry, computed (gas phase, Å, at the energy minimum)

44
C15H20ClN3O4S
O 0.06 -0.97 1.47
C -0.01 2.54 0.14
C 0.69 2.99 -1.12
H -0.55 0.17 -1.14
H 1.47 1.22 0.88
H 1.20 0.25 -1.34
H 1.47 2.69 -3.63
H 0.23 4.61 0.90
O -0.05 2.92 -2.23
N 1.90 3.39 -1.19
H -2.03 2.50 2.26
C -0.18 -5.15 1.90
H -3.45 1.96 1.36
C -0.10 -3.63 0.31
C -0.52 -3.84 1.65
H 3.36 3.77 -0.08
N 0.39 -5.64 0.78
H -0.27 -3.43 -2.39
C 0.40 0.11 -0.61
C 0.24 -2.59 -1.94
N 0.45 -4.72 -0.21
H 1.59 -1.50 0.21
C -1.87 0.48 1.48
O 0.29 3.27 2.41
C -0.35 0.39 1.61
H -1.29 -2.08 -0.51
C 0.61 3.32 -3.44
C 0.44 1.13 0.52
H -0.98 -3.14 2.32
H 0.75 -6.56 0.63
H -2.31 -0.02 2.35
O 2.51 3.35 0.08
H -0.05 0.73 2.60
H -0.14 3.21 -4.22
H 0.05 -1.70 -2.54
H 1.31 -2.81 -1.96
C -0.23 -2.37 -0.50
C 0.22 3.56 1.25
H 0.94 4.36 -3.37
S -1.82 2.70 -0.13
C 0.54 -1.22 0.14
H -2.19 -0.06 0.59
C -2.36 1.91 1.41
Cl -0.37 -6.12 3.28
SMILES: CO/C(=N/O)[C@@]1(C=O)SCC[C@H]2O[C@@H]([C@@H](C)c3cc(Cl)[nH]n3)C[C@H]21

44
C15H20ClN3O4S
H 2.36 2.05 0.96
H 4.21 0.63 0.07
H -0.40 -1.51 -2.03
N -1.40 -2.22 0.91
H 1.04 -1.23 -4.96
H -1.83 1.46 -0.72
H 0.19 2.80 -4.71
C 0.28 0.96 -0.44
C -0.40 -1.97 2.93
C 0.58 -1.24 -1.61
C -1.33 -1.46 2.00
C -1.22 0.75 -0.17
H -1.81 1.90 1.59
H 0.48 2.02 -0.54
C -2.09 -0.17 2.08
S 2.70 0.61 -1.69
C -0.65 2.67 -4.03
H -3.04 -0.30 1.55
N -0.53 -3.22 1.14
C 0.09 -3.10 2.32
H -0.13 -1.58 3.89
H -1.54 -0.26 -0.43
H -1.44 0.46 4.04
O 1.28 -2.06 -1.08
H 3.18 -0.80 0.17
C 3.18 0.27 0.02
C 2.31 0.96 1.07
H -0.31 -3.87 0.40
C -1.32 0.95 1.35
H -2.88 -0.56 4.06
N 0.43 0.32 -4.11
O -0.21 2.05 -2.82
C 0.89 0.50 0.88
Cl 1.26 -4.22 2.83
O 0.02 1.06 1.85
H -2.99 1.13 3.56
C -2.37 0.23 3.52
H 0.86 -0.59 0.95
C 0.90 0.26 -1.66
H -1.06 3.63 -3.73
H -1.41 2.06 -4.51
H 2.66 0.69 2.06
O 1.11 -0.92 -4.05
C 0.36 0.85 -2.95
SMILES: CO/C(=N/O)[C@@]1(C=O)SCC[C@H]2O[C@H]([C@H](C)c3cc(Cl)[nH]n3)C[C@@H]21